Computed reaction energies (isolated molecules, 298.15 K, machine-learned potential, ±0.8 kcal/mol)

reaction                                                                   type                                             ΔH (kcal/mol)  Gibbs energy of reaction (kcal/mol)
COc1ncccc1C(F)(F)F + O[N+](=O)[O-] ⇌ COc1ncc([N+](=O)[O-])cc1C(F)(F)F + O  nitration of the aromatic ring with nitric acid  -27.7          -26.3
COc1ncccc1C(F)(F)F + O[N+](=O)[O-] ⇌ COc1nc([N+](=O)[O-])ccc1C(F)(F)F + O  nitration of the aromatic ring with nitric acid  -27.6          -26.3
COc1ncccc1C(F)(F)F + ClCl ⇌ COc1nccc(Cl)c1C(F)(F)F + Cl                    chlorination of the aromatic ring                -22.5          -21.7
COc1ncccc1C(F)(F)F + ClCl ⇌ COc1ncc(Cl)cc1C(F)(F)F + Cl                    chlorination of the aromatic ring                -27.1          -26.6